Calculated proton affinities (isolated molecules, 298.15 K, from a machine-learned potential, ±2 kJ/mol)

**C#CCC=CC(=O)CBr**

ion formed: atom; proton affinity (kJ/mol)
C#CCC=CC(=[OH+])CBr: O; 848.5

**C#CCC=CC(=O)CC#N**

C#CCC=CC(=[OH+])CC#N: O; 813.1
C#CCC=CC(=O)CC#[NH+]: N; 803.0

**C#CCC=CC(=O)CC(C)(C)C**

C#CCC=CC(=[OH+])CC(C)(C)C: O; 876.0

**C#CCC=CC(=O)CC=O**

C#CCC=CC(=[OH+])CC=O: O; 876.2

**C#CCC=CC(=O)CCC**

C#CCC=CC(=[OH+])CCC: O; 866.2

**C#CCC=CC(=O)CCN**

C#CCC=CC(=O)CC[NH3+]: N; 955.5